Bond strengths of CC(=O)CC[N+](=O)[O-], calculated (isolated molecules, 298.15 K, ±0.02 eV):

| bond | radicals formed | bond dissociation enthalpy (eV) |
| --- | --- | --- |
| C-H | CC(=O)C[CH][N+](=O)[O-] + [H] | 4.267 |
| C-H | [CH2]C(=O)CC[N+](=O)[O-] + [H] | 4.230 |
| C-H | CC(=O)[CH]C[N+](=O)[O-] + [H] | 4.133 |
| C-C | [CH3] + O=[C]CC[N+](=O)[O-] | 3.780 |
| C-C | [CH2]C(C)=O + [CH2][N+](=O)[O-] | 3.719 |
| C-C | C[C]=O + [CH2]C[N+](=O)[O-] | 3.705 |
| C-N | [CH2]CC(C)=O + O=[N+][O-] | 2.703 |